A molecule relaxed and distorted, computed positions (Å). Atoms in the order of the SMILES, hydrogens last

C=C[C@H](OC/C=C/O)[Si](C)(C)C

2123 meV higher:
atom x y z
C1 2.737 -0.732 0.808
C2 2.007 0.005 0.073
C3 0.532 0.126 0.065
O4 -0.133 -0.579 1.217
C5 -0.056 0.199 2.396
C6 -1.049 1.339 2.332
C7 -0.669 2.691 2.399
O8 -1.437 3.695 2.333
Si9 -0.245 -0.775 -1.417
C10 0.100 -2.616 -1.305
C11 -2.086 -0.410 -1.411
C12 0.550 -0.140 -3.064
H13 3.765 -0.793 0.667
H14 2.351 -1.462 1.516
H15 2.448 0.637 -0.668
H16 0.144 1.165 -0.029
H17 -0.275 -0.546 3.134
H18 0.909 0.683 2.505
H19 -2.140 1.081 2.299
H20 0.377 2.869 2.395
H21 -2.404 3.399 2.342
H22 -0.486 -2.927 -0.355
H23 -0.427 -3.145 -2.078
H24 1.021 -2.758 -1.297
H25 -2.578 -0.909 -2.392
H26 -2.474 -0.734 -0.545
H27 -2.254 0.641 -1.581
H28 0.375 0.990 -3.031
H29 0.006 -0.533 -3.881
H30 1.569 -0.420 -3.040

Relaxed:
atom x y z
C1 2.710 -0.786 0.800
C2 1.976 0.017 0.029
C3 0.482 0.084 0.035
O4 -0.099 -0.559 1.167
C5 -0.053 0.234 2.354
C6 -1.045 1.349 2.329
C7 -0.669 2.627 2.334
O8 -1.485 3.713 2.314
Si9 -0.285 -0.784 -1.474
C10 0.017 -2.613 -1.301
C11 -2.112 -0.405 -1.473
C12 0.517 -0.120 -3.026
H13 3.788 -0.801 0.724
H14 2.242 -1.441 1.521
H15 2.468 0.661 -0.693
H16 0.172 1.138 0.003
H17 -0.269 -0.461 3.163
H18 0.956 0.631 2.502
H19 -2.097 1.087 2.286
H20 0.372 2.920 2.364
H21 -2.398 3.414 2.302
H22 -0.411 -2.978 -0.367
H23 -0.433 -3.168 -2.125
H24 1.086 -2.830 -1.289
H25 -2.620 -0.902 -2.301
H26 -2.568 -0.742 -0.542
H27 -2.290 0.667 -1.568
H28 0.428 0.966 -3.091
H29 0.042 -0.542 -3.913
H30 1.576 -0.376 -3.065